Heart of single atoms of Ca and F, Ca10F10, computed

Start (Å):
F 0.03 2.15 -0.04
Ca 1.07 3.97 0.07
F 2.74 5.09 -0.03
Ca 4.74 4.76 0.01
F 6.28 3.54 -0.15
Ca 6.86 1.55 0.01
F 6.26 -0.23 -0.05
Ca 4.88 -1.97 -0.05
F 3.33 -3.44 0.08
Ca 1.72 -4.81 -0.11
F 0.48 -6.42 0.07
Ca -1.86 -4.82 -0.00
F -3.45 -3.44 0.05
Ca -4.83 -1.90 -0.02
F -6.26 -0.33 -0.01
Ca -6.78 1.59 -0.02
F -6.21 3.51 0.02
Ca -4.75 4.98 0.05
F -2.75 4.99 -0.05
Ca -0.88 3.99 0.02

Relaxed: Ca10F10
Energy released: 251 kcal/mol, ±2%

Relaxed positions (Å):
F -0.37 3.27 0.88
Ca 1.72 2.88 1.09
F 3.42 3.40 2.33
Ca 5.14 2.51 1.47
F 5.98 3.26 -0.36
Ca 4.50 2.93 -1.87
F 4.00 0.95 -2.45
Ca 2.84 0.05 -0.85
F 2.16 -1.85 -0.18
Ca 0.57 -1.61 1.26
F 0.33 -2.62 3.14
Ca -1.69 -3.26 3.30
F -3.67 -2.56 2.94
Ca -3.66 -1.51 1.06
F -4.89 -1.28 -0.71
Ca -4.41 0.60 -1.57
F -4.62 1.49 -3.55
Ca -2.89 2.61 -4.01
F -2.47 1.91 -1.99
Ca -1.36 1.61 -0.06

Heated to 2200 K, 1.5 ps at each temperature: Ca7F7 and Ca3F3


Pair of linked rings of single atoms of N, N24

Start (Å):
N 2.75 -0.15 -0.03
N 2.27 1.29 0.01
N 1.32 2.23 -0.04
N -0.07 2.64 0.06
N -1.29 2.34 -0.14
N -2.18 1.28 0.02
N -2.57 -0.02 0.01
N -2.48 -1.28 0.05
N -1.32 -2.40 0.02
N 0.11 -2.57 0.11
N 1.27 -2.27 0.03
N 2.22 -1.38 0.03
N 5.48 -0.03 0.02
N 5.05 -0.06 1.32
N 4.01 -0.03 2.17
N 2.84 0.03 2.76
N 1.37 0.09 2.29
N 0.46 -0.01 1.28
N 0.26 0.10 -0.04
N 0.44 -0.03 -1.23
N 1.39 0.12 -2.47
N 2.76 -0.09 -2.59
N 4.10 -0.03 -2.16
N 5.14 0.01 -1.35

Relaxed: N6, 2 N3 and 6 N2 (nitrogen)
Energy released: 1027 kcal/mol, ±2%

Relaxed positions (Å):
N (2.24, -1.42, 0.32); N (1.69, 2.04, -0.30); N (2.61, 2.40, 0.19); N (-1.73, 2.82, 0.42); N (-1.14, 3.71, 0.69); N (-3.68, 0.86, 1.98); N (-3.77, 0.23, 0.99); N (-3.89, -0.40, 0.01); N (-0.72, -3.36, -0.20); N (0.06, -4.08, 0.31); N (0.83, -4.79, 0.85); N (3.00, -2.15, 0.63); N (5.79, 1.42, -0.70); N (5.28, 0.47, 0.26); N (5.18, 1.05, 1.35); N (5.02, 1.46, 2.39); N (-0.34, -0.02, 2.47); N (-0.60, -1.05, 2.21); N (-0.85, -0.10, -1.08); N (-0.27, -0.49, -1.92); N (2.64, -0.11, -3.61); N (3.27, 0.17, -2.75); N (6.53, 0.34, -2.68); N (6.17, 0.78, -1.70)

Heated to 2200 K, 1.5 ps at each temperature: 2 N3 and 9 N2


Spring of single atoms of Ca, Ca25

Start (Å):
Ca 3.83 -0.03 -0.01
Ca 3.14 2.26 0.54
Ca 1.10 3.56 1.04
Ca -1.37 3.57 1.50
Ca -3.17 1.96 1.93
Ca -3.66 -0.38 2.43
Ca -2.81 -2.47 3.00
Ca -0.65 -3.64 3.45
Ca 1.61 -3.38 3.95
Ca 3.14 -1.71 4.41
Ca 3.70 0.66 4.97
Ca 2.52 2.76 5.60
Ca 0.49 3.55 6.02
Ca -1.92 3.15 6.50
Ca -3.37 1.37 7.06
Ca -3.56 -0.88 7.41
Ca -2.23 -2.87 8.02
Ca -0.10 -3.69 8.57
Ca 2.21 -3.03 9.04
Ca 3.64 -1.07 9.56
Ca 3.52 1.29 10.03
Ca 2.00 3.21 10.56
Ca -0.41 3.69 10.97
Ca -2.35 2.72 11.49
Ca -3.75 0.76 12.00

Relaxed: Ca25
Energy released: 1560 kcal/mol, ±2%

Heated to 2200 K, 1.5 ps at each temperature: Ca24 and Ca


Spring of single atoms of H, H24

Start (Å):
H (1.17, 0.94, 0.28); H (0.50, 1.47, 0.36); H (-0.60, 1.39, 0.61); H (-1.30, 0.79, 0.81); H (-1.56, -0.03, 1.08); H (-1.15, -1.12, 1.29); H (-0.28, -1.47, 1.52); H (0.71, -1.28, 1.69); H (1.28, -0.60, 1.76); H (1.55, 0.23, 1.93); H (1.14, 1.03, 2.27); H (0.15, 1.41, 2.37); H (-0.67, 1.23, 2.69); H (-1.37, 0.57, 2.86); H (-1.48, -0.44, 2.98); H (-0.88, -1.21, 3.21); H (0.00, -1.63, 3.45); H (0.96, -1.14, 3.64); H (1.37, -0.39, 3.81); H (1.37, 0.50, 3.99); H (0.82, 1.20, 4.26); H (-0.14, 1.47, 4.49); H (-1.03, 1.11, 4.61); H (-1.50, 0.30, 4.96)

Relaxed: 12 H2 (hydrogen)
Energy released: 329 kcal/mol, ±2%

Relaxed positions (Å):
H 3.82 1.48 -1.34
H 3.12 1.69 -1.20
H -2.14 2.47 0.63
H -1.87 2.14 0.02
H -2.19 -0.66 0.81
H -2.21 -1.24 0.34
H -0.07 -3.02 1.01
H 0.30 -3.58 0.68
H 2.42 -1.40 1.14
H 2.84 -0.86 1.43
H 1.27 1.73 1.89
H 0.87 1.93 1.30
H -1.54 1.17 3.01
H -2.02 1.08 3.57
H -2.41 -1.79 5.10
H -1.70 -1.66 4.93
H 0.97 -2.48 4.26
H 1.16 -1.99 3.73
H 2.69 0.34 4.31
H 2.49 1.05 4.38
H 0.90 3.37 4.95
H 0.53 3.20 4.33
H -3.75 0.72 5.97
H -4.44 0.65 5.72


Stick-man of single atoms of Mg and O, Mg10O9

Start (Å):
Mg (2.02, 0.00, -0.01); Mg (1.04, 1.81, -0.07); Mg (-0.95, 1.74, -0.11); Mg (-1.93, -0.04, -0.05); Mg (-1.03, -1.79, 0.06); Mg (0.91, -1.65, -0.02); O (0.08, -4.00, -0.01); O (0.08, -6.05, -0.07); O (-0.01, -8.17, -0.06); Mg (-4.81, -2.63, 0.05); Mg (-2.88, -3.08, -0.04); Mg (2.68, -3.99, -0.06); Mg (4.76, -3.97, -0.01); O (-3.42, -13.50, 0.04); O (-2.39, -12.09, 0.03); O (-1.42, -10.47, -0.06); O (1.41, -10.54, -0.07); O (2.43, -12.13, 0.05); O (3.36, -13.62, 0.00)

Relaxed: Mg10O and 4 O2 (oxygen)
Energy released: 924 kcal/mol, ±2%

Relaxed positions (Å):
Mg 4.33 1.48 0.01
Mg 2.35 3.56 -0.07
Mg -0.47 2.92 -0.08
Mg -2.67 0.97 -0.02
Mg -1.25 -1.86 0.02
Mg 1.25 0.21 0.01
O 0.62 -1.59 0.05
O -0.78 -7.25 -0.00
O -0.71 -8.45 -0.08
Mg -4.73 -1.31 0.06
Mg -3.54 -4.04 -0.11
Mg 2.06 -2.83 0.09
Mg 4.69 -1.45 0.09
O -2.34 -15.59 -0.13
O -1.73 -14.55 -0.19
O -0.77 -11.60 -0.46
O 0.29 -11.97 -0.00
O 1.42 -14.87 0.15
O 1.90 -15.98 0.22

Heated to 2200 K, 1.5 ps at each temperature: Mg6O, 4 O2 and 4 Mg


Wheel of single atoms of C and O, C22O5

Start (Å):
C (3.83, 0.12, -0.07); C (3.47, 1.23, 0.09); C (2.85, 2.35, -0.03); C (1.94, 3.25, -0.02); C (0.62, 3.58, 0.03); C (-0.59, 3.64, 0.01); C (-1.89, 3.37, 0.04); C (-2.86, 2.62, -0.11); C (-3.48, 1.27, 0.03); C (-3.82, -0.06, -0.00); C (-3.41, -1.34, 0.09); C (-2.82, -2.41, 0.04); C (-1.95, -3.28, 0.05); C (-0.64, -3.66, -0.04); C (0.67, -3.61, 0.03); C (1.82, -3.27, -0.09); C (2.72, -2.34, 0.11); C (3.53, -1.27, 0.01); O (-2.55, 0.05, -0.03); O (-1.22, -0.13, -0.04); O (0.06, -0.19, -0.06); O (1.29, -0.08, 0.09); O (2.47, 0.05, -0.05); C (0.09, -2.62, 0.04); C (-0.09, -1.33, 0.02); C (-0.01, 1.26, 0.02); C (-0.06, 2.62, -0.05)

Relaxed: C22O5
Energy released: 1416 kcal/mol, ±2%

Relaxed positions (Å):
C 4.30 -0.23 1.86
C 4.38 1.12 2.38
C 3.15 1.82 2.05
C 1.98 1.95 1.64
C 0.80 2.18 1.10
C -1.40 2.36 -0.07
C -2.33 2.37 -0.87
C -3.31 2.22 -1.80
C -4.13 1.88 -2.62
C -4.94 0.12 -3.87
C -3.99 -0.61 -3.17
C -3.20 -1.41 -2.65
C -2.25 -2.04 -1.94
C -1.32 -2.52 -1.29
C 0.97 -3.00 -0.45
C 2.12 -2.70 0.16
C 3.10 -2.15 0.68
C 3.83 -1.22 1.32
O -4.98 1.43 -3.53
O -0.98 -2.21 1.97
O -0.17 -0.47 0.70
O 5.58 1.81 2.30
O 4.98 1.34 3.61
C -0.29 -2.60 -0.33
C -0.57 -1.83 0.94
C -0.93 0.45 1.24
C -0.42 1.79 0.77

Heated to 2200 K, 1.5 ps at each temperature: C20O3 and 2 CO